## Bonds broken and formed (computed, isolated molecules, 298.15 K, bond dissociation enthalpies in kJ/mol, from a machine-learned potential, ±2 kJ/mol)

CC(=O)NCC(C)CF + O (water) -> CC(=O)NO + CC(C)CF: ΔH 180.7 kJ/mol
  broken: N-C in CC(=O)NCC(C)CF 403.9, O-H in O (water) 496.4
  formed: N-O in CC(=O)NO 294.1, C-H in CC(C)CF 425.5

ClCc1cncs1 + ClCl (chlorine) -> Cl (hydrogen chloride) + ClCc1scnc1Cl: ΔH -117.3 kJ/mol
  broken: H-C in ClCc1cncs1 479.8, Cl-Cl in ClCl (chlorine) 242.0
  formed: H-Cl in Cl (hydrogen chloride) 431.1, C-Cl in ClCc1scnc1Cl 408.0

CC(C)(CF)C1CC1 + CCl (chloromethane) -> C (methane) + CC(C)(CF)C1CC1Cl: ΔH -17.8 kJ/mol
  broken: H-C in CC(C)(CF)C1CC1 453.5, C-Cl in CCl (chloromethane) 349.7
  formed: H-C in C (methane) 438.0, C-Cl in CC(C)(CF)C1CC1Cl 383.0